Calculated positions (Å) and forces (eV/Å, ±0.009), distorted molecules. Atoms in the order of the SMILES, hydrogens last

## NCc1ccnc(O)c1

Energy above the relaxed shape: 2.85 eV

N1: at (2.05, 0.02, -1.95); force (-3.29, -3.01, 0.71)
C2: at (0.82, 0.77, -1.55); force (3.12, 1.82, 3.05)
C3: at (0.13, 0.31, -0.33); force (6.71, -2.92, 1.98)
C4: at (0.93, -0.36, 0.79); force (-2.08, 0.00, -1.74)
C5: at (0.15, -0.86, 1.79); force (5.43, -1.82, 5.24)
N6: at (-1.16, -0.81, 2.08); force (2.09, -1.16, 1.83)
C7: at (-1.71, -0.14, 1.21); force (-3.16, 2.83, -6.22)
O8: at (-3.07, -0.07, 1.24); force (-0.23, -0.86, 4.29)
C9: at (-1.12, 0.43, -0.07); force (-5.86, -0.11, 2.73)
H10: at (1.61, -0.93, -2.29); force (1.58, 2.17, 0.72)
H11: at (2.48, 0.42, -2.74); force (0.33, 0.70, -1.04)
H12: at (1.08, 1.81, -1.22); force (0.48, -0.63, -0.61)
H13: at (0.07, 0.93, -2.18); force (-2.63, 0.27, -3.66)
H14: at (1.99, -0.65, 0.70); force (-0.76, 0.61, 0.09)
H15: at (0.77, -1.29, 2.83); force (-1.48, 0.83, -3.33)
H16: at (-3.19, -0.45, 2.27); force (-0.18, 1.29, -3.93)
H17: at (-1.83, 0.90, -0.73); force (-0.09, -0.01, -0.11)

## Cc1ccc(/C=N\C(=O)CCCO)cc1

Energy above the relaxed shape: 1.23 eV

C1: at (4.39, 0.80, -0.01); force (0.00, 0.04, 0.01)
C2: at (2.99, 0.75, -0.54); force (-0.04, 0.00, -0.02)
C3: at (2.64, 1.50, -1.67); force (0.03, -0.01, 0.03)
C4: at (1.35, 1.47, -2.16); force (0.00, -0.01, 0.01)
C5: at (0.37, 0.68, -1.55); force (0.09, -0.06, -0.07)
C6: at (-0.98, 0.73, -2.14); force (-0.13, -0.21, 0.21)
N7: at (-2.06, 0.18, -1.77); force (-0.16, -1.30, -0.07)
C8: at (-2.25, -0.80, -0.70); force (-0.74, 19.29, 1.87)
O9: at (-2.20, -1.87, -0.80); force (0.70, -16.46, -1.64)
C10: at (-2.71, 0.06, 0.57); force (0.15, -1.21, -0.36)
C11: at (-3.13, -0.88, 1.69); force (-0.01, 0.23, 0.20)
C12: at (-1.97, -1.43, 2.51); force (-0.09, 0.09, 0.07)
O13: at (-0.97, -2.04, 1.72); force (0.00, -0.07, -0.18)
C14: at (0.71, -0.08, -0.43); force (0.00, 0.03, -0.07)
C15: at (2.01, -0.03, 0.06); force (0.04, -0.01, 0.03)
H16: at (4.49, 0.19, 0.89); force (0.01, -0.01, 0.01)
H17: at (4.68, 1.82, 0.25); force (0.00, -0.02, 0.00)
H18: at (5.11, 0.44, -0.75); force (0.01, -0.01, -0.01)
H19: at (3.39, 2.12, -2.16); force (0.01, 0.00, 0.00)
H20: at (1.09, 2.05, -3.04); force (0.00, -0.01, 0.03)
H21: at (-1.05, 1.36, -3.03); force (-0.02, 0.19, 0.08)
H22: at (-3.53, 0.72, 0.28); force (0.02, -0.16, -0.22)
H23: at (-1.89, 0.71, 0.88); force (0.09, -0.16, -0.18)
H24: at (-3.70, -1.71, 1.26); force (-0.04, -0.04, 0.02)
H25: at (-3.80, -0.36, 2.37); force (-0.03, -0.06, 0.05)
H26: at (-2.35, -2.13, 3.25); force (0.02, -0.03, 0.01)
H27: at (-1.48, -0.61, 3.04); force (-0.01, -0.03, -0.02)
H28: at (-1.40, -2.45, 0.96); force (0.08, -0.07, 0.21)
H29: at (0.00, -0.71, 0.08); force (0.02, 0.03, 0.02)
H30: at (2.26, -0.63, 0.93); force (0.00, 0.01, -0.01)

## COc1ccc([C@@H]2N[C@@H]2[S@](C)=O)cc1

Energy above the relaxed shape: 6.65 eV

C1: at (3.63, -2.52, 0.91); force (-10.24, 12.22, -5.87)
O2: at (2.21, -2.53, 1.46); force (1.46, 1.37, -1.14)
C3: at (1.20, -1.68, 0.79); force (8.55, -4.22, 1.73)
C4: at (0.09, -1.81, 1.39); force (-6.16, -0.25, 4.68)
C5: at (-0.93, -1.13, 0.73); force (-4.36, 0.01, 3.09)
C6: at (-0.80, -0.47, -0.47); force (-2.01, 0.20, 0.60)
C7: at (-2.05, 0.18, -1.04); force (8.17, -1.85, -1.01)
N8: at (-1.65, 0.80, -2.44); force (-1.61, 0.41, 2.83)
C9: at (-2.23, 1.48, -1.20); force (4.15, 7.64, -0.51)
S10: at (-0.56, 2.85, -0.64); force (-2.99, 1.01, -1.89)
C11: at (-1.13, 2.81, 1.01); force (2.16, -0.21, 1.83)
O12: at (-0.94, 4.23, -1.24); force (0.73, -2.39, 1.02)
C13: at (0.43, -0.50, -1.05); force (-0.44, 0.86, 0.10)
C14: at (1.43, -1.05, -0.33); force (5.24, 0.39, -4.84)
H15: at (3.58, -2.95, 0.02); force (0.03, -1.53, -3.77)
H16: at (4.18, -2.93, 1.44); force (8.62, -6.91, 9.51)
H17: at (4.03, -1.30, 0.77); force (-1.14, -3.52, 0.41)
H18: at (0.07, -2.30, 2.46); force (-0.40, 0.97, -2.57)
H19: at (-2.00, -1.05, 1.28); force (2.52, -0.36, -1.42)
H20: at (-2.82, -0.34, -0.92); force (-6.16, -4.55, 0.47)
H21: at (-2.51, 0.80, -2.91); force (-1.33, -0.59, -2.04)
H22: at (-3.05, 2.16, -1.11); force (-0.54, -0.13, -0.39)
H23: at (-0.39, 3.41, 1.61); force (-1.09, 0.03, -0.40)
H24: at (-0.93, 1.80, 1.38); force (-0.19, -0.19, -0.25)
H25: at (-2.16, 3.05, 1.21); force (-0.46, 0.52, -0.20)
H26: at (0.62, -0.03, -1.95); force (0.24, 0.71, -1.61)
H27: at (2.51, -1.14, -0.87); force (-2.76, 0.37, 1.64)

## C=C(CO/C=C\CC)OC(F)(F)F

Energy above the relaxed shape: 0.16 eV

C1: at (0.03, 1.11, -1.23); force (0.00, 0.02, 0.01)
C2: at (-0.16, -0.05, -1.85); force (-0.11, -0.12, -0.02)
C3: at (0.04, -1.41, -1.25); force (-1.86, -1.16, -0.19)
O4: at (0.40, -1.35, 0.10); force (-0.09, -0.06, -0.13)
C5: at (-0.64, -1.14, 0.97); force (-0.03, 0.03, 0.08)
C6: at (-0.44, -0.79, 2.24); force (0.04, -0.02, -0.07)
C7: at (0.89, -0.53, 2.86); force (0.01, -0.01, 0.03)
C8: at (1.01, 0.91, 3.37); force (0.01, -0.02, 0.02)
O9: at (-0.58, -0.24, -3.16); force (0.00, 0.02, 0.01)
C10: at (-0.83, 0.83, -3.95); force (0.02, -0.02, 0.00)
F11: at (-1.21, 0.36, -5.13); force (0.00, 0.00, -0.01)
F12: at (0.23, 1.60, -4.13); force (0.00, 0.00, 0.00)
F13: at (-1.81, 1.59, -3.48); force (-0.01, 0.01, 0.01)
H14: at (-0.13, 2.07, -1.70); force (0.01, 0.00, -0.01)
H15: at (0.36, 1.08, -0.21); force (0.00, 0.00, 0.02)
H16: at (0.85, -1.92, -1.78); force (-0.08, -0.07, -0.01)
H17: at (-0.96, -2.06, -1.40); force (2.12, 1.37, 0.30)
H18: at (-1.63, -1.31, 0.55); force (0.01, 0.00, -0.01)
H19: at (-1.33, -0.68, 2.85); force (-0.03, 0.00, 0.02)
H20: at (1.68, -0.73, 2.13); force (-0.01, 0.00, 0.00)
H21: at (1.05, -1.22, 3.69); force (0.00, 0.01, -0.02)
H22: at (0.89, 1.62, 2.56); force (-0.01, 0.02, -0.02)
H23: at (0.23, 1.12, 4.11); force (0.00, 0.00, -0.01)
H24: at (1.98, 1.08, 3.84); force (-0.01, 0.00, 0.00)

## C#CCC(=O)CC(=O)C=O

Energy above the relaxed shape: 1.65 eV

C1: at (2.54, 0.51, 2.00); force (0.64, 0.73, 1.34)
C2: at (2.36, 0.18, 0.88); force (-1.98, -2.40, -3.76)
C3: at (1.81, -0.36, -0.41); force (-2.65, 0.03, -0.35)
C4: at (0.28, 0.36, -0.74); force (2.96, -0.29, 0.30)
O5: at (-0.05, 0.68, -1.85); force (0.37, -0.33, 0.16)
C6: at (-0.62, 0.53, 0.42); force (-1.75, -3.52, 2.57)
C7: at (-2.05, 0.32, -0.10); force (0.74, 2.07, -0.87)
O8: at (-2.89, 1.18, -0.06); force (-0.67, 0.18, 0.47)
C9: at (-2.35, -0.90, -0.92); force (-5.44, 2.97, -0.23)
O10: at (-1.71, -1.85, -0.86); force (4.30, -5.23, 0.09)
H11: at (2.97, 0.97, 2.80); force (0.40, 0.54, 1.56)
H12: at (2.45, 0.00, -1.22); force (-0.17, -0.59, -0.12)
H13: at (1.50, -1.52, -0.48); force (1.30, 2.67, 0.49)
H14: at (-0.60, 1.45, 1.02); force (0.34, -0.15, -0.50)
H15: at (-0.52, -0.41, 1.18); force (0.31, 2.27, -1.59)
H16: at (-3.40, -0.99, -1.42); force (1.29, 1.03, 0.45)

## O=C(O)[C@@H](NC1CC1)c1ccc(Cl)cc1

Energy above the relaxed shape: 0.54 eV

O1: at (-2.65, -1.79, 0.05); force (-1.66, 0.42, -0.36)
C2: at (-1.52, -1.96, 0.37); force (2.08, -1.36, 0.65)
O3: at (-1.14, -2.97, 1.22); force (2.52, 2.34, -1.40)
C4: at (-0.34, -1.15, -0.10); force (-2.44, 2.23, -0.14)
N5: at (-0.68, -0.62, -1.44); force (2.97, -1.39, 0.59)
C6: at (0.28, 0.31, -1.94); force (0.24, -1.48, -0.25)
C7: at (0.42, 0.37, -3.40); force (0.99, 0.81, -1.06)
C8: at (1.52, -0.30, -2.60); force (-0.39, -0.08, 0.07)
C9: at (-0.10, -0.03, 0.93); force (-0.57, -1.56, -1.06)
C10: at (-1.14, 0.84, 1.28); force (1.22, -0.57, 0.11)
C11: at (-0.87, 1.81, 2.21); force (-1.81, 1.08, 0.02)
C12: at (0.36, 1.96, 2.78); force (1.15, 0.14, 0.20)
Cl13: at (0.67, 3.25, 3.89); force (-0.08, -0.27, -0.16)
C14: at (1.37, 1.10, 2.40); force (2.50, -0.62, 0.70)
C15: at (1.15, 0.06, 1.49); force (0.16, 1.31, 0.92)
H16: at (-1.90, -3.40, 1.46); force (-2.76, -1.60, 0.94)
H17: at (0.51, -1.75, -0.18); force (1.56, -1.11, -0.06)
H18: at (-1.57, -0.27, -1.47); force (-2.69, 0.99, 0.07)
H19: at (0.48, 1.19, -1.38); force (0.03, 0.97, 0.47)
H20: at (-0.16, -0.29, -4.03); force (-0.29, -0.06, 0.19)
H21: at (0.65, 1.33, -3.88); force (-0.14, -0.53, 0.39)
H22: at (1.52, -1.39, -2.66); force (0.07, 0.45, 0.08)
H23: at (2.49, 0.18, -2.46); force (-0.43, -0.09, -0.09)
H24: at (-2.12, 0.71, 0.88); force (-0.49, 0.02, -0.28)
H25: at (-1.65, 2.52, 2.48); force (0.02, -0.11, 0.08)
H26: at (2.41, 1.20, 2.86); force (-1.57, 0.01, -0.61)
H27: at (1.96, -0.62, 1.22); force (-0.17, 0.08, -0.01)